## Geometry of C=Cc1nnc(N(NC(=O)OC)C(F)(F)F)nc1Cl, C8H7ClF3N5O2 (calculated, gas phase, Å, at the energy minimum)

Rotational constants (GHz): 0.459, 0.262, 0.185

26
C=Cc1nnc(N(NC(=O)OC)C(F)(F)F)nc1Cl C8H7ClF3N5O2
C -4.206 0.123 -1.721
C -3.324 1.125 -1.719
C -2.094 1.109 -0.923
N -1.882 0.073 -0.110
N -0.781 -0.002 0.617
C 0.101 0.987 0.498
N 1.252 0.861 1.278
N 1.611 -0.403 1.690
C 1.737 -1.369 0.701
O 1.866 -1.132 -0.469
O 1.730 -2.574 1.271
C 1.881 -3.656 0.343
C 2.320 1.812 1.155
F 1.883 3.027 1.456
F 3.278 1.490 2.008
F 2.851 1.857 -0.061
N -0.024 2.077 -0.257
C -1.124 2.130 -0.960
Cl -1.343 3.522 -1.947
H -4.047 -0.761 -1.121
H -5.098 0.181 -2.326
H -3.490 2.002 -2.326
H 1.155 -0.704 2.535
H 1.073 -3.640 -0.382
H 1.842 -4.557 0.943
H 2.834 -3.577 -0.172